# Reaction enthalpies from bond strengths, computed (isolated molecules, 298.15 K, bond dissociation enthalpies in kJ/mol, from a machine-learned potential, ±1.8 kJ/mol)

NC1C2C=CC12 + C -> CC1C2C=CC12 + N: ΔH -22.9 kJ/mol
  broken: C-N in NC1C2C=CC12 393.8, C-H in C 438.0
  formed: C-C in CC1C2C=CC12 406.1, N-H in N 448.6